# Computed conformers (isolated molecules, atoms numbered as in the SMILES, hydrogens last, machine-learned potential, ±0.4 kJ/mol)

## O=C(c1ccnnn1)[C@@H]1COCN1

| conformer | shape | relative energy (kJ/mol) |
| --- | --- | --- |
| 1 | O1-C2-C3-C4 1°; O1-C2-C9-C10 107°; hydrogen bond N13-H···O1 2.18 Å | 0.00 |
| 2 | O1-C2-C3-C4 13°; O1-C2-C9-C10 11° | 7.74 |
| 3 | O1-C2-C3-C4 3°; O1-C2-C9-C10 103° | 10.52 |
| 4 | O1-C2-C3-C4 -22°; O1-C2-C9-C10 -105° | 13.09 |

## O=C(c1ccns1)[C@@H]1NCCC[C@@H]1C(F)F

| conformer | shape | relative energy (kJ/mol) |
| --- | --- | --- |
| 1 | O1-C2-C3-C4 10°; O1-C2-C8-N9 147°; C12-C13-C14-F15 49°; C2 on C8 equatorial; C14 on C13 axial | 0.00 |
| 2 | O1-C2-C3-C4 -179°; O1-C2-C8-N9 126°; C12-C13-C14-F15 -174°; C2 on C8 axial; C14 on C13 equatorial | 4.16 |
| 3 | O1-C2-C3-C4 -8°; O1-C2-C8-N9 102°; C12-C13-C14-F15 -175°; C2 on C8 axial; C14 on C13 equatorial | 5.38 |
| 4 | O1-C2-C3-C4 -2°; O1-C2-C8-N9 -157°; C12-C13-C14-F15 49°; C2 on C8 equatorial; C14 on C13 axial | 6.86 |
| 5 | O1-C2-C3-C4 -169°; O1-C2-C8-N9 -159°; C12-C13-C14-F15 53°; C2 on C8 equatorial; C14 on C13 axial | 12.06 |

## O=C(c1ccns1)[C@@H]1NCCC[C@H]1C(F)F

| conformer | shape | relative energy (kJ/mol) |
| --- | --- | --- |
| 1 | O1-C2-C3-C4 -174°; O1-C2-C8-N9 108°; C12-C13-C14-F15 -53°; C2 on C8 equatorial; C14 on C13 equatorial | 0.00 |
| 2 | O1-C2-C3-C4 -21°; O1-C2-C8-N9 -127°; C12-C13-C14-F15 -173°; C2 on C8 equatorial; C14 on C13 equatorial | 2.15 |
| 3 | O1-C2-C3-C4 170°; O1-C2-C8-N9 108°; C12-C13-C14-F15 64°; C2 on C8 equatorial; C14 on C13 equatorial | 3.66 |
| 4 | O1-C2-C3-C4 1°; O1-C2-C8-N9 60°; C12-C13-C14-F15 -178°; C2 on C8 equatorial; C14 on C13 equatorial | 3.86 |
| 5 | O1-C2-C3-C4 177°; O1-C2-C8-N9 -135°; C12-C13-C14-F15 57°; C2 on C8 equatorial; C14 on C13 equatorial | 4.15 |

## O=C(c1ccoc1)[C@@]12CCCC[C@H]1CCCc1cnoc12

| conformer | shape | relative energy (kJ/mol) |
| --- | --- | --- |
| 1 | O1-C2-C3-C4 0°; O1-C2-C8-C9 -105°; C2 on C8 axial; C21 on C8 equatorial; C14 on C13 equatorial | 0.00 |
| 2 | O1-C2-C3-C4 178°; O1-C2-C8-C9 -106°; C2 on C8 axial; C21 on C8 equatorial; C14 on C13 equatorial | 2.74 |
| 3 | O1-C2-C3-C4 -1°; O1-C2-C8-C9 -97°; C2 on C8 axial; C21 on C8 equatorial; C14 on C13 equatorial | 5.90 |
| 4 | O1-C2-C3-C4 172°; O1-C2-C8-C9 -99°; C2 on C8 axial; C21 on C8 equatorial; C14 on C13 equatorial | 10.28 |